Computed electron affinities of radicals (isolated molecules, 298.15 K, ±2 kJ/mol):

radical: anion, electron affinity (kJ/mol)
NCc1scnc1N[O]: NCc1scnc1N[O-], 123.3
NCc1scnc1[N]O: NCc1scnc1[N-]O, 138.0
[NH]Cc1nnsn1: [NH-]Cc1nnsn1, 142.9
[NH]Cc1nnon1: [NH-]Cc1nnon1, 155.4
NCc1oncc1[O]: NCc1oncc1[O-], 220.5
NCc1nsnc1C[O]: NCc1nsnc1C[O-], 273.9